Computed enthalpies of isomers (isolated molecules, 298.15 K)

**C9H14N2O2 (±0.02 eV)**

| isomer | enthalpy above the lowest of these (eV) |
| --- | --- |
| N#C[C@@H]1C[C@@H](C(N)=O)CC[C@@H]1CO | 0.000 |
| C=CN1CC[C@@H](NC(C)=O)CC1=O | 0.164 |
| C=CC[C@@H]1C(=O)NC(=O)[C@H]1N(C)C | 0.734 |
| CO[C@@](O)(CN)Cc1ccncc1 | 0.941 |
| CC(=O)Nc1cc(C(C)(C)C)no1 | 1.238 |

**C21H34OS2 (±0.015 eV)**

| isomer | enthalpy above the lowest of these (eV) |
| --- | --- |
| CC(C)(C)[C@@H]1C[C@@H](/C=C/[C@H]2CCCCS2)[C@@]23SCC[C@@H]2COC[C@H]13 | 0.000 |
| CC(C)(C)[C@@H]1C[C@@H](/C=C/[C@@H]2CCCCS2)[C@@]23SCC[C@@H]2COC[C@H]13 | 0.058 |
| CC(C)(C)[C@@H]1C[C@@H](/C=C/[C@H]2CCCCS2)[C@]23SCC[C@@H]2COC[C@H]13 | 0.079 |
| CC(C)(C)[C@@H]1C[C@@H](/C=C/[C@H]2CCCCS2)[C@@]23SCC[C@H]2COC[C@H]13 | 0.965 |

**C7H13ClO (±0.008 eV)**

| isomer | enthalpy above the lowest of these (eV) |
| --- | --- |
| CC(C)(C)/C=C/[C@@H](O)Cl | 0.000 |
| CC(C)(C)/C=C\[C@@H](O)Cl | 0.191 |

**C6H13BO3 (±0.009 eV)**

| isomer | enthalpy above the lowest of these (eV) |
| --- | --- |
| CC[C@@H]1CC[C@H](B(O)O)O1 | 0.000 |
| CC[C@@H]1CC[C@@H](B(O)O)O1 | 0.004 |

**C8H14F2 (±0.009 eV)**

| isomer | enthalpy above the lowest of these (eV) |
| --- | --- |
| C/C(=C\C(C)(C)C)C(F)F | 0.000 |
| C/C(=C/C(C)(C)C)C(F)F | 0.079 |

**C8H17NO2 (±0.009 eV)**

| isomer | enthalpy above the lowest of these (eV) |
| --- | --- |
| COO[C@@H]1CCC[C@H]1N(C)C | 0.000 |
| COO[C@@H]1CCC[C@@H]1N(C)C | 0.097 |